Computed tautomers (gas phase, 298.15 K, ±1.7 kJ/mol)

tautomer A	tautomer B	ΔH (A to B) (kJ/mol)	ΔG (A to B) (kJ/mol)	B at equilibrium (%)
C=CCC(=O)OCF	C=CC=C(O)OCF	84	86	<1
CC(=O)NCC(=O)CN	CC(O)=NCC(=O)CN	56	63	<1
CC(=O)NCC(=O)CN	CC(=O)NCC(O)C=N	21	28	<1
CC(=O)NCC(=O)CN	CC(O)=NCC(O)=CN	84	93	<1
CC(=O)NCC(=O)CN	CC(O)=NCC(O)C=N	78	89	<1
CC1CCN(O)C(=O)C1	CC1C=C(O)N(O)CC1	96	97	<1
CC(=O)C=CS(C)=O	C=C(O)C=CS(C)=O	37	43	<1
O=C(NCF)NCCO	OCCN=C(O)NCF	59	59	<1
O=C(NCF)NCCO	OCCNC(O)=NCF	65	63	<1
O=C(O)CC(O)CCl	OC(O)=CC(O)CCl	87	88	<1
O=C(O)C1CNCSC1	OC(O)=C1CNCSC1	111	107	<1
O=C1CCC1B(O)O	OB(O)C1=C(O)CC1	43	43	<1
O=C1CCC1B(O)O	OB(O)C1CC=C1O	75	76	<1